**Bond lengths and angles (calculated, isolated molecules, atoms numbered as in the SMILES, hydrogens last)**

C#CCOc1cccc(F)c1:

bond: length (Å)
C1#C2: 1.204
C2-C3: 1.465
C3-O4: 1.417
O4-C5: 1.363
C5:C6: 1.396
C6:C7: 1.384
C7:C8: 1.394
C8:C9: 1.378
C9-F10: 1.344
C9:C11: 1.387
C11:C5: 1.391

angle: value (degrees)
C1-C2-C3: 179.5
C2-C3-O4: 113.3
C3-O4-C5: 117.6
O4-C5-C6: 115.4
O4-C5-C11: 124.1
C6-C5-C11: 120.5
C5-C6-C7: 119.7
C6-C7-C8: 121.1
C7-C8-C9: 117.5
C8-C9-F10: 119.0
C8-C9-C11: 123.5
F10-C9-C11: 117.5
C9-C11-C5: 117.7

CS(=O)(=O)COCOCC=O:

bond: length (Å)
C1-S2: 1.763
S2=O3: 1.433
S2=O4: 1.434
S2-C5: 1.794
C5-O6: 1.400
O6-C7: 1.416
C7-O8: 1.384
O8-C9: 1.419
C9-C10: 1.508
C10=O11: 1.205

angle: value (degrees)
C1-S2-O3: 109.4
C1-S2-O4: 107.8
C1-S2-C5: 102.9
O3-S2-O4: 120.4
O3-S2-C5: 106.0
O4-S2-C5: 108.9
S2-C5-O6: 111.3
C5-O6-C7: 113.8
O6-C7-O8: 113.0
C7-O8-C9: 113.5
O8-C9-C10: 108.4
C9-C10-O11: 122.0

CN(/C=C\CF)CS(C)(=O)=O:

bond: length (Å)
C1-N2: 1.453
N2-C3: 1.374
C3=C4: 1.348
C4-C5: 1.486
C5-F6: 1.405
N2-C7: 1.424
C7-S8: 1.807
S8-C9: 1.767
S8=O10: 1.435
S8=O11: 1.434

angle: value (degrees)
C1-N2-C3: 123.1
C1-N2-C7: 117.8
C3-N2-C7: 118.2
N2-C3-C4: 130.8
C3-C4-C5: 128.2
C4-C5-F6: 111.5
N2-C7-S8: 114.4
C7-S8-C9: 103.9
C7-S8-O10: 107.7
C7-S8-O11: 107.1
C9-S8-O10: 107.9
C9-S8-O11: 108.7
O10-S8-O11: 120.4

C1C[C@@H]2CN[C@@H]3CC[C@H]3C[C@@H]2CN1:

bond: length (Å)
C1-C2: 1.527
C2-C3: 1.534
C3-C4: 1.540
C4-N5: 1.466
N5-C6: 1.448
C6-C7: 1.536
C7-C8: 1.549
C8-C9: 1.546
C9-C10: 1.510
C10-C11: 1.535
C11-C12: 1.532
C12-N13: 1.460
N13-C1: 1.461
C11-C3: 1.549
C9-C6: 1.541

angle: value (degrees)
C2-C1-N13: 113.5
C1-C2-C3: 111.1
C2-C3-C4: 109.4
C2-C3-C11: 106.9
C4-C3-C11: 115.6
C3-C4-N5: 113.3
C4-N5-C6: 112.4
N5-C6-C7: 121.1
N5-C6-C9: 120.6
C7-C6-C9: 88.7
C6-C7-C8: 87.1
C7-C8-C9: 88.1
C8-C9-C10: 121.4
C8-C9-C6: 87.1

C1C[C@@H]2CN[C@@H]3CC[C@H]3C[C@H]2CN1:

bond: length (Å)
C1-C2: 1.517
C2-C3: 1.532
C3-C4: 1.543
C4-N5: 1.463
N5-C6: 1.446
C6-C7: 1.541
C7-C8: 1.547
C8-C9: 1.546
C9-C10: 1.510
C10-C11: 1.531
C11-C12: 1.526
C12-N13: 1.455
N13-C1: 1.455
C11-C3: 1.542
C9-C6: 1.533

angle: value (degrees)
C2-C1-N13: 108.8
C1-C2-C3: 112.7
C2-C3-C4: 107.9
C2-C3-C11: 109.4
C4-C3-C11: 113.5
C3-C4-N5: 118.6
C4-N5-C6: 113.7
N5-C6-C7: 120.7
N5-C6-C9: 116.6
C7-C6-C9: 88.5
C6-C7-C8: 87.1
C7-C8-C9: 87.8
C8-C9-C10: 121.3
C8-C9-C6: 87.4

C=C(C)[C@@H](Nc1ccccc1)C(=O)O:

bond: length (Å)
C1=C2: 1.332
C2-C3: 1.496
C2-C4: 1.519
C4-N5: 1.441
N5-C6: 1.391
C6:C7: 1.397
C7:C8: 1.392
C8:C9: 1.387
C9:C10: 1.393
C10:C11: 1.385
C4-C12: 1.521
C12=O13: 1.204
C12-O14: 1.339
C11:C6: 1.401

angle: value (degrees)
C1-C2-C3: 123.6
C1-C2-C4: 120.4
C3-C2-C4: 116.0
C2-C4-N5: 113.3
C2-C4-C12: 110.0
N5-C4-C12: 107.4
C4-N5-C6: 120.7
N5-C6-C7: 122.3
N5-C6-C11: 118.9
C7-C6-C11: 118.8
C6-C7-C8: 120.1
C7-C8-C9: 121.1
C8-C9-C10: 118.9
C9-C10-C11: 120.6